# Enthalpies of isomers (calculated, isolated molecules, 298.15 K)

## C17H23N3O (±4 kJ/mol)

isomer,enthalpy above the lowest of these (kJ/mol)
O=C(N[C@H]1C[C@H]2CCC[C@H]2N1)N1CCCc2ccccc21,0.0
C(=N\[C@]12CCCC[C@H]1OCC2)/N1CCc2ccncc2C1,126.1
C[C@H]1CCC[C@H](Oc2cc(NN)cc3ccccc23)CN1,179.6
C#Cc1ccc(N[C@H]2CCN[C@H]3NCCC[C@@H]32)c(OC)c1,279.1
CC(=O)Nc1cnccc1/N=C/[C@H]1CC[C@@H]2CCC[C@H]2C1,48.3
O=C(Nc1cccc2c[nH]cc12)NC1CCCCCCC1,36.5
CCO[C@H]1CCC[C@H]([C@@H](C)c2cnnc3ncccc23)C1,188.0

## C16H15N (±1.1 kJ/mol)

isomer,enthalpy above the lowest of these (kJ/mol)
C=CC[C@@H]1C=C[C@H](c2ccc(C#N)cc2)C=C1,0.0
C=CC[C@@H]1C=C[C@@H](c2ccc(C#N)cc2)C=C1,1.7